Computed conformers (isolated molecules, atoms numbered as in the SMILES, hydrogens last, ±0.4 kJ/mol)

**C=C/C=C/C=C\C=C/COC**

conformer,shape,ΔE (kJ/mol)
1,C1-C2-C3-C4 -179°; C3-C4-C5-C6 -180°; C5-C6-C7-C8 179°; C7-C8-C9-O10 121°; C8-C9-O10-C11 -72°,0.00
2,C1-C2-C3-C4 -180°; C3-C4-C5-C6 180°; C5-C6-C7-C8 -180°; C7-C8-C9-O10 133°; C8-C9-O10-C11 178°,1.43
3,C1-C2-C3-C4 -179°; C3-C4-C5-C6 -175°; C5-C6-C7-C8 51°; C7-C8-C9-O10 -117°; C8-C9-O10-C11 176°,4.86
4,C1-C2-C3-C4 180°; C3-C4-C5-C6 179°; C5-C6-C7-C8 -180°; C7-C8-C9-O10 134°; C8-C9-O10-C11 80°,7.21
5,C1-C2-C3-C4 -180°; C3-C4-C5-C6 -176°; C5-C6-C7-C8 51°; C7-C8-C9-O10 132°; C8-C9-O10-C11 -72°,7.92

**C=C/C=C/C=C\C=C\COC**

conformer,shape,ΔE (kJ/mol)
1,C1-C2-C3-C4 180°; C3-C4-C5-C6 180°; C5-C6-C7-C8 -180°; C7-C8-C9-O10 0°; C8-C9-O10-C11 180°,0.00
2,C1-C2-C3-C4 179°; C3-C4-C5-C6 -180°; C5-C6-C7-C8 -180°; C7-C8-C9-O10 122°; C8-C9-O10-C11 -70°,0.27
3,C1-C2-C3-C4 -180°; C3-C4-C5-C6 -179°; C5-C6-C7-C8 179°; C7-C8-C9-O10 -118°; C8-C9-O10-C11 -73°,6.60
4,C1-C2-C3-C4 28°; C3-C4-C5-C6 -179°; C5-C6-C7-C8 180°; C7-C8-C9-O10 -1°; C8-C9-O10-C11 178°,13.04
5,C1-C2-C3-C4 179°; C3-C4-C5-C6 175°; C5-C6-C7-C8 -42°; C7-C8-C9-O10 -2°; C8-C9-O10-C11 179°,13.72

**C#CNCc1nc([P@@](C)CC#N)co1**

conformer,shape,ΔE (kJ/mol)
1,C2-N3-C4-C5 72°; N3-C4-C5-N6 22°; N6-C7-P8-C9 -49°; C7-P8-C10-C11 68°,0.00
2,C2-N3-C4-C5 166°; N3-C4-C5-N6 -16°; N6-C7-P8-C9 -50°; C7-P8-C10-C11 -166°,0.65
3,C2-N3-C4-C5 -169°; N3-C4-C5-N6 19°; N6-C7-P8-C9 -48°; C7-P8-C10-C11 68°,0.76
4,C2-N3-C4-C5 176°; N3-C4-C5-N6 -123°; N6-C7-P8-C9 -44°; C7-P8-C10-C11 69°,5.55

**C=CN1CC[C@@H](Br)CC1=O**

conformer,shape,ΔE (kJ/mol)
1,C1-C2-N3-C4 1°,0.00
2,C1-C2-N3-C4 -7°,14.28
3,C1-C2-N3-C4 174°,17.06
4,C1-C2-N3-C4 4°,19.06
5,C1-C2-N3-C4 180°,24.77

**C=CCc1cc(B(O)O)n[nH]1**

conformer,shape,ΔE (kJ/mol)
1,C1-C2-C3-C4 -114°; C2-C3-C4-C5 -139°; C5-C6-B7-O8 180°; C6-B7-O8-H18 0°; C6-B7-O9-H19 180°,0.00
2,C1-C2-C3-C4 -122°; C2-C3-C4-C5 89°; C5-C6-B7-O8 -180°; C6-B7-O8-H18 0°; C6-B7-O9-H19 180°,6.56
3,C1-C2-C3-C4 115°; C2-C3-C4-C5 139°; C5-C6-B7-O8 0°; C6-B7-O8-H18 0°; C6-B7-O9-H19 0°,10.51
4,C1-C2-C3-C4 -117°; C2-C3-C4-C5 -138°; C5-C6-B7-O8 -178°; C6-B7-O8-H18 -179°; C6-B7-O9-H19 -180°,29.41

**OC[C@@H](O)CCc1ccccc1**

conformer,shape,ΔE (kJ/mol)
1,H13-O1-C2-C3 -169°; O1-C2-C3-O4 58°; C2-C3-O4-H17 -48°; C2-C3-C5-C6 -179°; C3-C5-C6-C7 -62°; hydrogen bond O4-H···O1 2.24 Å,0.00
2,H13-O1-C2-C3 52°; O1-C2-C3-O4 -61°; C2-C3-O4-H17 173°; C2-C3-C5-C6 166°; C3-C5-C6-C7 62°,2.54